## Deprotonation enthalpies, calculated (isolated molecules, 298.15 K, machine-learned potential, ±2 kJ/mol)

### CC1C(=O)NC(=O)C1c1ccncc1

ion formed	atom	deprotonation enthalpy (kJ/mol)
CC1C(=O)NC(=O)[C-]1c1ccncc1	C	1394
CC1C(=O)[N-]C(=O)C1c1ccncc1	N	1403
C[C-]1C(=O)NC(=O)C1c1ccncc1	C	1465

### C#CC1CCCC(F)O1

ion formed	atom	deprotonation enthalpy (kJ/mol)
[C-]#CC1CCCC(F)O1	C	1544

### O=CCC(=O)Nc1cccc(Br)c1

ion formed	atom	deprotonation enthalpy (kJ/mol)
O=C[CH-]C(=O)Nc1cccc(Br)c1	C	1362
O=CCC(=O)[N-]c1cccc(Br)c1	N	1406

### CC(C)CC(=O)N(C)CCC(=O)O

ion formed	atom	deprotonation enthalpy (kJ/mol)
CC(C)CC(=O)N(C)CCC(=O)[O-]	O	1407
CC(C)[CH-]C(=O)N(C)CCC(=O)O	C	1473
CC(C)CC(=O)N(C)C[CH-]C(=O)O	C	1488